Vibrations, calculated (gas phase, harmonic)

**C=C[C@@H](CN)Cc1ccc(C#N)cc1, C12H14N2**

Vibrational wavenumbers, cm⁻¹: 37, 52, 58, 88, 126, 150, 169, 206, 235, 261, 289, 360, 376, 409, 426, 475, 514, 549, 552, 567, 656, 695, 723, 750, 801, 840, 857, 858, 871, 939, 941, 963, 976, 994, 1007, 1029, 1042, 1050, 1101, 1130, 1146, 1191, 1198, 1209, 1219, 1239, 1304, 1308, 1322, 1325, 1352, 1358, 1400, 1425, 1445, 1458, 1496, 1521, 1547, 1611, 1653, 1659, 1690, 2278, 2985, 3011, 3050, 3079, 3111, 3132, 3155, 3176, 3189, 3207, 3208, 3241, 3501, 3590
Zero-point energy: 147.4 kcal/mol
Entropy at 298.15 K (vibrations below 60 cm^-1 counted as 60): 486.5 J/(mol K)
Rotational constants (GHz): 1.874, 0.314, 0.292

**C=C[C@@H](CN)Cc1ccc(C)cc1, C12H17N**

Vibrational wavenumbers, cm⁻¹: 26, 33, 47, 59, 80, 130, 163, 220, 252, 262, 296, 318, 349, 382, 413, 438, 474, 512, 566, 652, 681, 725, 771, 808, 836, 849, 853, 858, 901, 941, 960, 983, 985, 1006, 1024, 1040, 1048, 1065, 1072, 1114, 1131, 1138, 1202, 1204, 1228, 1232, 1246, 1288, 1311, 1319, 1330, 1341, 1356, 1375, 1417, 1428, 1444, 1464, 1491, 1497, 1502, 1518, 1556, 1623, 1654, 1665, 1691, 2951, 3028, 3038, 3046, 3076, 3081, 3104, 3120, 3126, 3144, 3163, 3163, 3179, 3182, 3234, 3503, 3593
Zero-point energy: 165.2 kcal/mol
Entropy at 298.15 K (vibrations below 60 cm^-1 counted as 60): 493.4 J/(mol K)
Rotational constants (GHz): 1.782, 0.363, 0.348

**C=C[C@@H](CN)Cc1ccc(F)cc1, C11H14FN**

Vibrational wavenumbers, cm⁻¹: 37, 57, 68, 88, 145, 195, 212, 232, 263, 337, 352, 399, 423, 428, 462, 507, 544, 569, 645, 697, 725, 783, 802, 832, 850, 856, 867, 938, 941, 957, 962, 980, 1006, 1030, 1036, 1049, 1096, 1120, 1145, 1176, 1191, 1210, 1236, 1262, 1305, 1309, 1319, 1324, 1345, 1358, 1402, 1424, 1450, 1458, 1495, 1520, 1552, 1643, 1652, 1659, 1689, 2982, 3009, 3048, 3081, 3108, 3129, 3154, 3172, 3187, 3213, 3214, 3239, 3501, 3591
Zero-point energy: 143.3 kcal/mol
Entropy at 298.15 K (vibrations below 60 cm^-1 counted as 60): 466.2 J/(mol K)
Rotational constants (GHz): 1.902, 0.386, 0.352